Conformers, calculated (gas phase, atoms numbered as in the SMILES, hydrogens last, ±0.004 eV)

**CC(=O)CCC(=O)C(=O)Cc1ccc(C#N)cc1**

conformer: shape, ΔE (eV)
1: C1-C2-C4-C5 169°; C2-C4-C5-C6 57°; C4-C5-C6-O7 57°; C5-C6-C8-O9 -26°; C6-C8-C10-C11 -174°, 0.000
2: C1-C2-C4-C5 -176°; C2-C4-C5-C6 -62°; C4-C5-C6-O7 -36°; C5-C6-C8-O9 5°; C6-C8-C10-C11 -85°, 0.008
3: C1-C2-C4-C5 -162°; C2-C4-C5-C6 -45°; C4-C5-C6-O7 147°; C5-C6-C8-O9 -29°; C6-C8-C10-C11 -150°, 0.012
4: C1-C2-C4-C5 172°; C2-C4-C5-C6 -64°; C4-C5-C6-O7 -18°; C5-C6-C8-O9 3°; C6-C8-C10-C11 -84°, 0.013
5: C1-C2-C4-C5 171°; C2-C4-C5-C6 -66°; C4-C5-C6-O7 -13°; C5-C6-C8-O9 -1°; C6-C8-C10-C11 -82°, 0.013

**COCC(=O)[C@H](O)CO**

1: C1-O2-C3-C4 -175°; O2-C3-C4-O5 -151°; C3-C4-C6-O7 176°; C4-C6-O7-H16 6°; C4-C6-C8-O9 56°; hydrogen bond O7-H···O5 1.98 Å, 0.000
2: C1-O2-C3-C4 -177°; O2-C3-C4-O5 -162°; C3-C4-C6-O7 -174°; C4-C6-O7-H16 -10°; C4-C6-C8-O9 175°; hydrogen bond O7-H···O5 2.01 Å; hydrogen bond O9-H···O7 2.27 Å, 0.063
3: C1-O2-C3-C4 79°; O2-C3-C4-O5 -12°; C3-C4-C6-O7 171°; C4-C6-O7-H16 12°; C4-C6-C8-O9 55°; hydrogen bond O7-H···O5 1.99 Å, 0.064
4: C1-O2-C3-C4 -72°; O2-C3-C4-O5 -9°; C3-C4-C6-O7 171°; C4-C6-O7-H16 12°; C4-C6-C8-O9 56°; hydrogen bond O7-H···O5 1.99 Å, 0.077
5: C1-O2-C3-C4 175°; O2-C3-C4-O5 -14°; C3-C4-C6-O7 170°; C4-C6-O7-H16 12°; C4-C6-C8-O9 56°; hydrogen bond O7-H···O5 1.99 Å, 0.119

**OB(O)[C@H]1CC[C@@H](c2ccccc2)C1**

1: H15-O1-B2-O3 0°; O1-B2-O3-H16 -180°; O1-B2-C4-C5 -66°; C6-C7-C8-C9 -118°, 0.000
2: H15-O1-B2-O3 180°; O1-B2-O3-H16 -179°; O1-B2-C4-C5 18°; C6-C7-C8-C9 -129°, 0.097
3: H15-O1-B2-O3 0°; O1-B2-O3-H16 -1°; O1-B2-C4-C5 -52°; C6-C7-C8-C9 -125°, 0.116
4: H15-O1-B2-O3 0°; O1-B2-O3-H16 0°; O1-B2-C4-C5 -59°; C6-C7-C8-C9 -130°, 0.118
5: H15-O1-B2-O3 -1°; O1-B2-O3-H16 0°; O1-B2-C4-C5 -73°; C6-C7-C8-C9 155°, 0.164

**C#C[C@H](C#N)CCC(=O)O**

1: C2-C3-C6-C7 180°; C3-C6-C7-C8 67°; C6-C7-C8-O9 -2°; C7-C8-O10-H17 180°, 0.000
2: C2-C3-C6-C7 62°; C3-C6-C7-C8 -179°; C6-C7-C8-O9 -2°; C7-C8-O10-H17 180°, 0.035
3: C2-C3-C6-C7 -177°; C3-C6-C7-C8 179°; C6-C7-C8-O9 4°; C7-C8-O10-H17 -179°, 0.061
4: C2-C3-C6-C7 -61°; C3-C6-C7-C8 -180°; C6-C7-C8-O9 -3°; C7-C8-O10-H17 180°, 0.069
5: C2-C3-C6-C7 -60°; C3-C6-C7-C8 -63°; C6-C7-C8-O9 152°; C7-C8-O10-H17 -177°, 0.097